**Conformers of COc1ccc(CC#N)c(N(C)C)n1 (calculated, gas phase, atoms numbered as in the SMILES, hydrogens last, machine-learned potential, ±0.1 kcal/mol)**

conformer: shape | relative energy (kcal/mol)
1: C1-O2-C3-C4 180°; C5-C6-C7-C8 79°; C6-C10-N11-C12 -161° | 0.00
2: C1-O2-C3-C4 -179°; C5-C6-C7-C8 28°; C6-C10-N11-C12 160° | 0.10
3: C1-O2-C3-C4 -179°; C5-C6-C7-C8 108°; C6-C10-N11-C12 -79° | 1.87
4: C1-O2-C3-C4 0°; C5-C6-C7-C8 79°; C6-C10-N11-C12 68° | 3.33